## Vibrations, computed (isolated molecules, harmonic)

### CC(C)(C)[C@H]1CCO[C@H]2[C@@H](C(F)(F)F)CC[C@@]21[C@H](N)NO, C14H25F3N2O2

Frequencies (harmonic, cm-1): 49, 63, 72, 94, 118, 144, 152, 155, 181, 198, 223, 226, 234, 263, 272, 281, 284, 295, 302, 313, 322, 335, 341, 358, 364, 376, 409, 422, 466, 483, 500, 515, 527, 543, 555, 594, 622, 636, 672, 738, 778, 785, 810, 851, 883, 888, 907, 928, 939, 946, 958, 965, 972, 977, 1002, 1024, 1039, 1048, 1064, 1069, 1078, 1089, 1107, 1115, 1141, 1159, 1168, 1182, 1199, 1216, 1227, 1232, 1243, 1256, 1265, 1276, 1279, 1302, 1311, 1316, 1326, 1334, 1343, 1345, 1376, 1395, 1399, 1401, 1406, 1411, 1420, 1430, 1439, 1450, 1463, 1483, 1488, 1492, 1498, 1503, 1506, 1512, 1513, 1518, 1522, 1537, 1673, 2951, 2971, 2993, 3026, 3030, 3038, 3042, 3060, 3076, 3082, 3093, 3101, 3103, 3107, 3110, 3113, 3126, 3129, 3130, 3149, 3160, 3467, 3521, 3603, 3842
Zero-point energy: 1046 kJ/mol
Entropy at 298.15 K (vibrations below 60 cm^-1 counted as 60): 602.4 J/(mol K)
Rotational constants (GHz): 0.527, 0.226, 0.221

### CC(C)(C)[C@H]1CCS[C@](O)(OC(=O)[C@H]2[C@@H](Cl)CCC[C@H]2/C=N/O)C1, C17H28ClNO4S

Frequencies (harmonic, cm-1): 13, 26, 34, 45, 52, 54, 83, 106, 120, 127, 169, 170, 181, 194, 221, 235, 238, 246, 262, 266, 277, 290, 302, 307, 322, 330, 335, 347, 364, 389, 402, 415, 423, 438, 441, 455, 461, 491, 515, 520, 550, 580, 605, 623, 698, 708, 752, 771, 774, 791, 816, 852, 857, 898, 904, 905, 922, 940, 945, 950, 951, 958, 966, 969, 979, 999, 1022, 1025, 1052, 1054, 1073, 1104, 1110, 1117, 1129, 1135, 1159, 1167, 1178, 1181, 1209, 1224, 1234, 1238, 1263, 1267, 1276, 1280, 1283, 1288, 1298, 1325, 1330, 1339, 1340, 1346, 1352, 1382, 1387, 1396, 1398, 1402, 1404, 1406, 1431, 1434, 1437, 1450, 1475, 1477, 1486, 1489, 1490, 1492, 1494, 1500, 1504, 1514, 1518, 1528, 1702, 1762, 3012, 3022, 3026, 3029, 3033, 3040, 3045, 3050, 3054, 3063, 3066, 3074, 3090, 3090, 3092, 3098, 3100, 3101, 3104, 3105, 3110, 3112, 3115, 3118, 3123, 3124, 3711, 3844
Zero-point energy: 1162 kJ/mol
Entropy at 298.15 K (vibrations below 60 cm^-1 counted as 60): 699.2 J/(mol K)
Rotational constants (GHz): 0.281, 0.144, 0.118

### CC(C)(C)[C@H]1CCS[C@](O)(OC(=O)[C@@H]2[C@@H](/C=N\O)CCC[C@H]2Cl)C1, C17H28ClNO4S

Frequencies (harmonic, cm-1): 13, 38, 41, 52, 62, 65, 68, 102, 128, 145, 157, 168, 180, 189, 218, 223, 235, 248, 256, 271, 276, 286, 300, 322, 336, 343, 354, 358, 377, 395, 402, 416, 427, 436, 443, 446, 470, 502, 505, 524, 545, 581, 599, 683, 698, 707, 758, 768, 779, 792, 799, 845, 862, 874, 895, 899, 907, 923, 939, 946, 950, 959, 960, 970, 991, 1011, 1022, 1027, 1055, 1068, 1078, 1103, 1106, 1116, 1129, 1131, 1153, 1162, 1168, 1192, 1203, 1221, 1223, 1235, 1257, 1263, 1275, 1278, 1286, 1299, 1321, 1330, 1332, 1337, 1342, 1352, 1363, 1372, 1377, 1385, 1394, 1398, 1402, 1403, 1404, 1411, 1423, 1431, 1473, 1478, 1490, 1491, 1492, 1494, 1494, 1500, 1505, 1515, 1520, 1529, 1706, 1758, 3022, 3024, 3027, 3029, 3033, 3035, 3042, 3042, 3047, 3056, 3065, 3068, 3091, 3091, 3094, 3096, 3100, 3100, 3103, 3107, 3109, 3110, 3114, 3114, 3129, 3162, 3731, 3838
Zero-point energy: 1162 kJ/mol
Entropy at 298.15 K (vibrations below 60 cm^-1 counted as 60): 697.8 J/(mol K)
Rotational constants (GHz): 0.285, 0.160, 0.121

### CC(C)(C)[C@H]1CCS[C@H]2NCN[C@H]2CC1, C12H24N2S

Frequencies (harmonic, cm-1): 48, 58, 89, 114, 154, 189, 200, 227, 230, 240, 257, 276, 290, 302, 320, 335, 345, 386, 422, 440, 473, 479, 524, 563, 615, 663, 680, 740, 751, 780, 791, 842, 874, 895, 924, 941, 948, 951, 958, 966, 977, 998, 1002, 1040, 1048, 1054, 1092, 1107, 1118, 1126, 1158, 1162, 1196, 1218, 1222, 1234, 1240, 1267, 1275, 1288, 1292, 1316, 1332, 1341, 1352, 1358, 1369, 1386, 1395, 1402, 1404, 1408, 1411, 1427, 1432, 1478, 1484, 1486, 1487, 1489, 1493, 1504, 1514, 1518, 1522, 1527, 1534, 3006, 3022, 3025, 3028, 3030, 3035, 3049, 3052, 3056, 3059, 3078, 3082, 3095, 3099, 3100, 3102, 3110, 3110, 3112, 3116, 3117, 3120, 3472, 3552
Zero-point energy: 935 kJ/mol
Entropy at 298.15 K (vibrations below 60 cm^-1 counted as 60): 514.6 J/(mol K)
Rotational constants (GHz): 0.947, 0.340, 0.307

### CC(C)(C)[C@H]1CCS[C@@H]2NCN[C@H]2CC1, C12H24N2S

Frequencies (harmonic, cm-1): 50, 66, 91, 100, 135, 201, 202, 226, 246, 253, 265, 272, 297, 307, 324, 350, 375, 384, 404, 436, 452, 465, 518, 538, 572, 685, 697, 707, 732, 780, 806, 840, 878, 902, 925, 945, 949, 952, 958, 959, 974, 1001, 1004, 1040, 1050, 1067, 1087, 1099, 1107, 1131, 1147, 1164, 1176, 1200, 1220, 1228, 1237, 1255, 1270, 1290, 1301, 1311, 1319, 1341, 1354, 1355, 1369, 1373, 1394, 1401, 1403, 1414, 1417, 1430, 1442, 1465, 1473, 1485, 1487, 1489, 1494, 1497, 1509, 1514, 1523, 1524, 1527, 3007, 3018, 3019, 3024, 3027, 3033, 3038, 3048, 3052, 3057, 3059, 3075, 3083, 3091, 3096, 3099, 3102, 3103, 3108, 3113, 3116, 3127, 3472, 3570
Zero-point energy: 934 kJ/mol
Entropy at 298.15 K (vibrations below 60 cm^-1 counted as 60): 514.6 J/(mol K)
Rotational constants (GHz): 0.902, 0.356, 0.295

### CC(C)(C)[C@H]1CCS[C@@H]2NCN[C@@H]2CC1, C12H24N2S

Frequencies (harmonic, cm-1): 43, 58, 73, 116, 164, 174, 206, 212, 237, 248, 264, 274, 305, 310, 333, 344, 376, 393, 429, 442, 461, 465, 498, 551, 602, 679, 688, 705, 751, 800, 845, 854, 880, 901, 926, 941, 947, 949, 959, 971, 999, 1009, 1022, 1043, 1050, 1055, 1082, 1090, 1118, 1136, 1141, 1164, 1182, 1202, 1218, 1238, 1252, 1260, 1270, 1282, 1300, 1308, 1318, 1322, 1337, 1348, 1355, 1389, 1398, 1400, 1402, 1403, 1410, 1430, 1431, 1470, 1476, 1480, 1486, 1488, 1492, 1498, 1506, 1514, 1524, 1528, 1532, 2930, 2967, 3002, 3017, 3024, 3027, 3029, 3031, 3042, 3046, 3051, 3078, 3086, 3090, 3095, 3098, 3101, 3102, 3108, 3110, 3111, 3120, 3503, 3525
Zero-point energy: 933 kJ/mol
Entropy at 298.15 K (vibrations below 60 cm^-1 counted as 60): 514.8 J/(mol K)
Rotational constants (GHz): 1.076, 0.319, 0.277